## Computed tautomers (isolated molecules, 298.15 K, machine-learned potential, ±0.02 eV)

tautomer A,tautomer B,ΔH (A to B) (eV),ΔG (A to B) (eV),B at equilibrium (%)
CC(=O)C(O)(C#N)C[N+](=O)[O-],C=C(O)C(O)(C#N)C=[N+]([O-])O,1.076,1.084,<1
CC(=O)C(O)(C#N)C[N+](=O)[O-],C=C(O)C(O)(C#N)C[N+](=O)[O-],0.553,0.567,<1
CC(=O)C(O)(C#N)C[N+](=O)[O-],CC(=O)C(O)(C#N)C=[N+]([O-])O,0.550,0.537,<1
CC(=O)CC(O)(C#N)CC#N,C=C(O)CC(O)(C#N)CC#N,0.523,0.546,<1
CC(=O)CC(O)(C#N)CC#N,CC(O)=CC(O)(C#N)CC#N,0.503,0.511,<1
CC(=O)CCC(O)(C#N)C#N,C=C(O)CCC(O)(C#N)C#N,0.600,0.634,<1
CC(=O)CCC(O)(C#N)C#N,CC(O)=CCC(O)(C#N)C#N,0.493,0.491,<1
CC(=O)CCC(O)(C#N)S(C)(=O)=O,CC(O)=CCC(O)(C#N)S(C)(=O)=O,0.518,0.519,<1
CC(=O)CCC(O)(C#N)S(C)(=O)=O,C=C(O)CCC(O)(C#N)S(C)(=O)=O,0.643,0.651,<1